Reaction energies (calculated, gas phase, 298.15 K, ±4 kJ/mol)

| reaction | reaction enthalpy (kJ/mol) |
| --- | --- |
| CP(C)C1NC1CCl + ClCl ⇌ CP(C)C1NC1C(Cl)Cl + Cl | -112.8 |
| CP(C)C1NC1CCl ⇌ C=C1NC1P(C)C + Cl | 96.2 |
| CP(C)C1NC1CCl + O ⇌ CP(C)C1NC1CO + Cl | 18.9 |
| CP(C)C1NC1CCl + C ⇌ CC1NC1P(C)C + CCl | 25.8 |
| O=C(Cc1ccc([N+](=O)[O-])cc1)CC(O)Cl + ClCl ⇌ O=C(Cc1ccc([N+](=O)[O-])c(Cl)c1)CC(O)Cl + Cl | -90.9 |
| O=C(Cc1ccc([N+](=O)[O-])cc1)CC(O)Cl + O[N+](=O)[O-] ⇌ O=C(Cc1ccc([N+](=O)[O-])cc1[N+](=O)[O-])CC(O)Cl + O | -104.0 |
| O=C(Cc1ccc([N+](=O)[O-])cc1)CC(O)Cl + CN ⇌ CN=C(Cc1ccc([N+](=O)[O-])cc1)CC(O)Cl + O | -10.8 |
| O=C(Cc1ccc([N+](=O)[O-])cc1)CC(O)Cl + NO ⇌ O=[N+]([O-])c1ccc(CC(CC(O)Cl)=NO)cc1 + O | -45.2 |
| CC(=O)Nc1cccc2cc[nH]c12 + O[N+](=O)[O-] ⇌ CC(=O)Nc1cc([N+](=O)[O-])cc2cc[nH]c12 + O | -135.9 |
| CC(=O)Nc1cccc2cc[nH]c12 + O[N+](=O)[O-] ⇌ CC(=O)Nc1ccc([N+](=O)[O-])c2cc[nH]c12 + O | -132.1 |
| CC(=O)Nc1cccc2cc[nH]c12 + ClCl ⇌ CC(=O)Nc1c(Cl)ccc2cc[nH]c12 + Cl | -126.8 |
| CC(=O)Nc1cccc2cc[nH]c12 + ClCl ⇌ O=C(CCl)Nc1cccc2cc[nH]c12 + Cl | -111.7 |